## Isomers, computed (gas phase, 298.15 K)

### C12H17N7O2S (±0.9 kcal/mol)

isomer: ΔH relative to the lowest isomer listed (kcal/mol)
CNc1ncc(C(=O)N(CN)c2cnc(CN)nc2OC)s1: 0.0
O=C(Nc1n[nH]c(OC2CCCCCCC2)n1)c1nnns1: 30.4
O=S(=O)(c1c[nH]nn1)[C@@H]1CC[C@H](CNc2cnncn2)CC1: 48.0
C=Cn1cnnc1O[C@H](O)n1ncc2c1C[C@H](SC)[C@H]2NN: 69.2
CNCSC#C[C@H](C[C@@H](O)[C@H]1CNCO1)n1nnnc1C#N: 99.5

### C5H9O3P (±0.4 kcal/mol)

CP(C)(=O)/C=C/C(=O)O: 0.0
C#CCP(=O)(OC)OC: 21.2
CP(C)CC(=O)C(=O)O: 23.6
CP(C)C(=O)CC(=O)O: 25.0
CP(C)[C@H]1O[C@@H]1C(=O)O: 50.5
C#CCOP(OC)OC: 56.1

### C8H14O3 (±0.2 kcal/mol)

CO[C@H]1CC[C@@H](CC(=O)O)C1: 0.0
CO[C@H]1CC[C@H](CC(=O)O)C1: 0.2

### C8H15NO (±0.2 kcal/mol)

CC(=O)N/C=C\CC(C)C: 0.0
CC(=O)N/C=C/CC(C)C: 0.2

### C12H12N2O2 (±0.7 kcal/mol)

CN(CC(=O)O)c1ccc2cccnc2c1: 0.0
COc1cncc2cccc(NC(C)=O)c12: 3.6

### C6H9Br (±0.17 kcal/mol)

Br/C=C\CC1CC1: 0.0
Br/C=C/CC1CC1: 0.3